# Computed conformers (gas phase, atoms numbered as in the SMILES, hydrogens last, ±0.4 kJ/mol)

## C#C[C@H]1[C@H](OCC(N)=O)OC[C@H]1F

conformer	shape	ΔE (kJ/mol)
1	C3-C4-O5-C6 171°; C4-O5-C6-C7 -86°; O5-C6-C7-N8 -8°; C6-C7-N8-H19 -4°	0.0
2	C3-C4-O5-C6 178°; C4-O5-C6-C7 -166°; O5-C6-C7-N8 7°; C6-C7-N8-H19 179°	0.5
3	C3-C4-O5-C6 150°; C4-O5-C6-C7 92°; O5-C6-C7-N8 -13°; C6-C7-N8-H19 -174°; hydrogen bond N8-H···O10 2.01 Å	2.5
4	C3-C4-O5-C6 -180°; C4-O5-C6-C7 -179°; O5-C6-C7-N8 0°; C6-C7-N8-H19 3°	4.4

## C#C[C@H]1[C@H](OCC(N)=O)OC[C@@H]1F

conformer	shape	ΔE (kJ/mol)
1	C3-C4-O5-C6 -172°; C4-O5-C6-C7 103°; O5-C6-C7-N8 9°; C6-C7-N8-H19 175°	0.0
2	C3-C4-O5-C6 -173°; C4-O5-C6-C7 141°; O5-C6-C7-N8 -14°; C6-C7-N8-H19 9°	0.9
3	C3-C4-O5-C6 -180°; C4-O5-C6-C7 -87°; O5-C6-C7-N8 -11°; C6-C7-N8-H19 -10°	9.0